Enthalpies of isomers, calculated (isolated molecules, 298.15 K):

C11H12BNO3 (±0.3 kcal/mol)

isomer                           ΔH relative to the lowest isomer listed (kcal/mol)
C=C/C=C(/C(=O)B(O)O)c1ccc(N)cc1  0.0
C=C/C=C(\C(=O)B(O)O)c1ccc(N)cc1  2.6

C7H10O2S (±0.5 kcal/mol)

isomer                      ΔH relative to the lowest isomer listed (kcal/mol)
CSC=C=CCCC(=O)O             0.0
CSC=C=CCOC(C)=O             10.5
COC(=O)C=C=CCSC             15.3
CSCC(=O)/C=C/[C@@H]1CO1     22.8
C=C(C)C=C=CS(C)(=O)=O       32.5
CC(=O)CC=C=C[S@@](C)=O      35.4
C=CCC=C=CS(C)(=O)=O         39.6
C[S@@](=O)C=C=CC[C@@H]1CO1  62.9

C11H28BN4O2PSi2 (±0.3 kcal/mol)

isomer                                                          ΔH relative to the lowest isomer listed (kcal/mol)
C[Si](C)(C)[C@H](N)[C@@H]([P@@](CB(O)O)c1nnc[nH]1)[Si](C)(C)C   0.0
C[Si](C)(C)[C@H](N)[C@@H]([P@](CB(O)O)c1nnc[nH]1)[Si](C)(C)C    2.4
C[Si](C)(C)[C@@H](N)[C@@H]([P@](CB(O)O)c1nnc[nH]1)[Si](C)(C)C   4.0
C[Si](C)(C)[C@@H](N)[C@@H]([P@@](CB(O)O)c1nnc[nH]1)[Si](C)(C)C  6.7

C7H12O3S (±0.2 kcal/mol)

isomer                            ΔH relative to the lowest isomer listed (kcal/mol)
C=C[C@@H]1C[C@H](S(C)(=O)=O)CO1   0.0
C=C[C@@H]1C[C@@H](S(C)(=O)=O)CO1  0.5

C7H10FNO2 (±0.2 kcal/mol)

isomer                     ΔH relative to the lowest isomer listed (kcal/mol)
C=C[C@@H](F)O/C=C\NC(C)=O  0.0
C=C[C@@H](F)O/C=C/NC(C)=O  4.0

C13H22N6O4 (±1 kcal/mol)

isomer                                                        ΔH relative to the lowest isomer listed (kcal/mol)
COC(=O)N1CNCC[C@@H]1CC[C@@H](OC)c1nncn1C(N)=O                 0.0
CN[C@@H](Cc1n[nH]nc1C=O)[C@@H]1C[C@](N)(O)[C@@H](C(=O)OC)CN1  15.0